Bonds broken and formed (calculated, isolated molecules, 298.15 K, bond dissociation enthalpies in kJ/mol, ±2 kJ/mol):

CC(=O)Nc1ccc(C)cc1 + Br -> CC(=O)Nc1ccc(Br)cc1 + C; broken C-C in CC(=O)Nc1ccc(C)cc1 434, Br-H in Br 365; formed C-Br in CC(=O)Nc1ccc(Br)cc1 346, C-H in C 438; ΔH 799 - 784 = 15 kJ/mol

[N-]=[N+]=CC(=O)Cc1ccncc1 + ClCl -> [N-]=[N+]=CC(=O)C(Cl)c1ccncc1 + Cl; broken C-H in [N-]=[N+]=CC(=O)Cc1ccncc1 361, Cl-Cl in ClCl 242; formed C-Cl in [N-]=[N+]=CC(=O)C(Cl)c1ccncc1 274, H-Cl in Cl 431; ΔH 603 - 705 = -102 kJ/mol